# Effects of one substituent (calculated, isolated molecules, 298.15 K, ±2 kJ/mol)

## Bond dissociation enthalpy

substituent: molecule, product, bond dissociation enthalpy (kJ/mol)
fluoro: CP(C)COC(=O)CF, CP(C)C[O] + O=[C]CF, 384.6
H: CC(=O)OCP(C)C, C[C]=O + CP(C)C[O], 385.7
formyl: CP(C)COC(=O)CC=O, CP(C)C[O] + O=[C]CC=O, 388.1
methylsulfinyl: CP(C)COC(=O)CS(C)=O, CP(C)C[O] + CS(=O)C[C]=O, 390.9
methoxymethyl: COCCC(=O)OCP(C)C, COCC[C]=O + CP(C)C[O], 393.1

substituent: molecule, product, bond dissociation enthalpy (kJ/mol)
dimethylphosphino: CP(C)c1ncccc1F, CP(C)c1n[c]ccc1F + [H], 452.1
H: 3-fluoropyridine (Fc1cccnc1), Fc1cc[c]nc1 + [H], 454.0
fluoromethyl: FCc1ncccc1F, FCc1n[c]ccc1F + [H], 455.2
methylsulfinyl: CS(=O)c1ncccc1F, CS(=O)c1n[c]ccc1F + [H], 456.9
carboxy: O=C(O)c1ncccc1F, O=C(O)c1n[c]ccc1F + [H], 460.3

## Loss of hydrogen from the alcohol

substituent: molecule, product, reaction enthalpy (kJ/mol)
cyclopropyl: O=CCC(O)C1CC1, O=CCC(=O)C1CC1 + [H][H], 61.8
4-(trifluoromethyl)phenyl: O=CCC(O)c1ccc(C(F)(F)F)cc1, O=CCC(=O)c1ccc(C(F)(F)F)cc1 + [H][H], 70.9
nitro: O=CCC(O)[N+](=O)[O-], O=CCC(=O)[N+](=O)[O-] + [H][H], 98.0
difluoromethyl: O=CCC(O)C(F)F, O=CCC(=O)C(F)F + [H][H], 101.8
methylsulfonyl: CS(=O)(=O)C(O)CC=O, CS(=O)(=O)C(=O)CC=O + [H][H], 102.9